**Effects of one substituent, computed (gas phase, 298.15 K, machine-learned potential, ±0.5 kcal/mol)**

**Hydrogenation of the C=N bond with [H][H]**

{"substituent": "bromo", "molecule": "N=C(Br)CC(N)=O", "product": "NC(=O)CC(N)Br", "reaction_enthalpy_kcal_per_mol": -26.0}
{"substituent": "H", "molecule": "N=CCC(N)=O", "product": "NCCC(N)=O", "reaction_enthalpy_kcal_per_mol": -23.5}
{"substituent": "chloromethyl", "molecule": "N=C(CCl)CC(N)=O", "product": "NC(=O)CC(N)CCl", "reaction_enthalpy_kcal_per_mol": -23.1}
{"substituent": "carbamoyl", "molecule": "N=C(CC(N)=O)C(N)=O", "product": "NC(=O)CC(N)C(N)=O", "reaction_enthalpy_kcal_per_mol": -22.9}
{"substituent": "4-aminophenyl", "molecule": "N=C(CC(N)=O)c1ccc(N)cc1", "product": "NC(=O)CC(N)c1ccc(N)cc1", "reaction_enthalpy_kcal_per_mol": -18.4}

**Proton affinity**

{"substituent": "chloro", "molecule": "CC(C)(C)N1CCC(Cl)CC1=O", "product": "CC(C)(C)N1CCC(Cl)CC1=[OH+]", "proton_affinity_kcal_per_mol": 220.9}
{"substituent": "fluoro", "molecule": "CC(C)(C)N1CCC(F)CC1=O", "product": "CC(C)(C)N1CCC(F)CC1=[OH+]", "proton_affinity_kcal_per_mol": 220.9}
{"substituent": "carboxy", "molecule": "CC(C)(C)N1CCC(C(=O)O)CC1=O", "product": "CC(C)(C)N1CCC(C(=O)O)CC1=[OH+]", "proton_affinity_kcal_per_mol": 224.8}
{"substituent": "cyclopropyl", "molecule": "CC(C)(C)N1CCC(C2CC2)CC1=O", "product": "CC(C)(C)N1CCC(C2CC2)CC1=[OH+]", "proton_affinity_kcal_per_mol": 226.0}
{"substituent": "tert-butyl", "molecule": "CC(C)(C)C1CCN(C(C)(C)C)C(=O)C1", "product": "CC(C)(C)C1CCN(C(C)(C)C)C(=[OH+])C1", "proton_affinity_kcal_per_mol": 226.8}